Conformers, computed (isolated molecules, atoms numbered as in the SMILES, hydrogens last, ±0.4 kJ/mol)

NC(=O)c1cn[nH]c1C#Cc1cccc(F)c1:

conformer	shape	relative energy (kJ/mol)
1	H18-N1-C2-O3 -5°; N1-C2-C4-C5 -179°	0.0
2	H18-N1-C2-O3 162°; N1-C2-C4-C5 -7°	5.0
3	H18-N1-C2-O3 -161°; N1-C2-C4-C5 10°	5.5

N#CCC[C@](N)(C#N)C=O:

conformer	shape	relative energy (kJ/mol)
1	C2-C3-C4-C5 -176°; C3-C4-C5-N6 63°; C4-C5-N6-H15 -164°; C4-C5-C9-O10 -106°	0.0
2	C2-C3-C4-C5 -62°; C3-C4-C5-N6 81°; C4-C5-N6-H15 -174°; C4-C5-C9-O10 20°	3.3
3	C2-C3-C4-C5 178°; C3-C4-C5-N6 176°; C4-C5-N6-H15 -54°; C4-C5-C9-O10 98°	4.9
4	C2-C3-C4-C5 -65°; C3-C4-C5-N6 77°; C4-C5-N6-H15 -173°; C4-C5-C9-O10 98°	5.6
5	C2-C3-C4-C5 -178°; C3-C4-C5-N6 174°; C4-C5-N6-H15 -55°; C4-C5-C9-O10 6°	7.6

CC(=O)C[C@H](O)CC(N)=O:

conformer	shape	relative energy (kJ/mol)
1	C1-C2-C4-C5 -171°; C2-C4-C5-O6 -60°; C4-C5-O6-H17 60°; C4-C5-C7-C8 53°; C5-C7-C8-N9 60°; hydrogen bond O6-H···O3 2.02 Å; hydrogen bond N9-H···O6 2.09 Å	0.0
2	C1-C2-C4-C5 -170°; C2-C4-C5-O6 -60°; C4-C5-O6-H17 61°; C4-C5-C7-C8 -168°; C5-C7-C8-N9 -41°; hydrogen bond O6-H···O3 2.00 Å; hydrogen bond N9-H···O6 2.03 Å	1.6
3	C1-C2-C4-C5 147°; C2-C4-C5-O6 51°; C4-C5-O6-H17 -34°; C4-C5-C7-C8 57°; C5-C7-C8-N9 89°; hydrogen bond O6-H···O3 1.85 Å	3.5
4	C1-C2-C4-C5 179°; C2-C4-C5-O6 -170°; C4-C5-O6-H17 -76°; C4-C5-C7-C8 59°; C5-C7-C8-N9 -143°; hydrogen bond O6-H···O10 1.98 Å	5.8
5	C1-C2-C4-C5 160°; C2-C4-C5-O6 60°; C4-C5-O6-H17 -54°; C4-C5-C7-C8 -167°; C5-C7-C8-N9 -38°; hydrogen bond O6-H···O3 1.97 Å; hydrogen bond N9-H···O6 2.03 Å	5.9

CC(=O)CC(=O)NCc1ccc(C#N)cc1:

conformer	shape	relative energy (kJ/mol)
1	C1-C2-C4-C5 -150°; C2-C4-C5-O6 149°; C4-C5-N7-C8 178°; C5-N7-C8-C9 -88°; N7-C8-C9-C10 -103°; hydrogen bond N7-H···O3 1.94 Å	0.0
2	C1-C2-C4-C5 147°; C2-C4-C5-O6 -148°; C4-C5-N7-C8 -178°; C5-N7-C8-C9 84°; N7-C8-C9-C10 94°; hydrogen bond N7-H···O3 1.95 Å	0.0
3	C1-C2-C4-C5 159°; C2-C4-C5-O6 -164°; C4-C5-N7-C8 178°; C5-N7-C8-C9 -90°; N7-C8-C9-C10 75°; hydrogen bond N7-H···O3 1.92 Å	0.7

CP(C)[C@H]1CC[C@H]1CO:

conformer	shape	relative energy (kJ/mol)
1	C1-P2-C4-C5 172°; C6-C7-C8-O9 46°; C7-C8-O9-H24 75°	0.0
2	C1-P2-C4-C5 -31°; C6-C7-C8-O9 171°; C7-C8-O9-H24 -71°	4.7
3	C1-P2-C4-C5 68°; C6-C7-C8-O9 176°; C7-C8-O9-H24 -151°	5.1
4	C1-P2-C4-C5 -25°; C6-C7-C8-O9 51°; C7-C8-O9-H24 84°	8.2
5	C1-P2-C4-C5 74°; C6-C7-C8-O9 -72°; C7-C8-O9-H24 177°	9.3

CP(C)[C@H]1CC[C@@H]1CO:

conformer	shape	relative energy (kJ/mol)
1	C1-P2-C4-C5 56°; C6-C7-C8-O9 -175°; C7-C8-O9-H24 49°	0.0
2	C1-P2-C4-C5 74°; C6-C7-C8-O9 -55°; C7-C8-O9-H24 177°	2.9
3	C1-P2-C4-C5 80°; C6-C7-C8-O9 -171°; C7-C8-O9-H24 58°	3.2
4	C1-P2-C4-C5 176°; C6-C7-C8-O9 68°; C7-C8-O9-H24 -58°	3.9
5	C1-P2-C4-C5 59°; C6-C7-C8-O9 -51°; C7-C8-O9-H24 -175°	4.2